# Computed conformers (isolated molecules, atoms numbered as in the SMILES, hydrogens last, machine-learned potential, ±0.4 kJ/mol)

## O=C[C@H]1C[C@H]1CO

conformer: shape, relative energy (kJ/mol)
- 1: O1-C2-C3-C4 -40°; C4-C5-C6-O7 7°; C5-C6-O7-H15 68°; hydrogen bond O7-H···O1 1.88 Å, 0.0
- 2: O1-C2-C3-C4 -13°; C4-C5-C6-O7 147°; C5-C6-O7-H15 -176°, 3.8
- 3: O1-C2-C3-C4 -32°; C4-C5-C6-O7 140°; C5-C6-O7-H15 -86°, 4.0
- 4: O1-C2-C3-C4 -17°; C4-C5-C6-O7 -86°; C5-C6-O7-H15 63°, 7.6
- 5: O1-C2-C3-C4 -20°; C4-C5-C6-O7 -87°; C5-C6-O7-H15 176°, 10.0

## O=C[C@H]1C[C@@H]1CO

- 1: O1-C2-C3-C4 149°; C4-C5-C6-O7 -152°; C5-C6-O7-H15 57°, 0.0
- 2: O1-C2-C3-C4 -31°; C4-C5-C6-O7 -152°; C5-C6-O7-H15 53°, 0.3
- 3: O1-C2-C3-C4 -32°; C4-C5-C6-O7 86°; C5-C6-O7-H15 -53°, 0.7
- 4: O1-C2-C3-C4 -32°; C4-C5-C6-O7 -32°; C5-C6-O7-H15 81°, 2.0
- 5: O1-C2-C3-C4 -35°; C4-C5-C6-O7 -34°; C5-C6-O7-H15 -83°, 3.5

## O=C[C@H]1C[C@H]1O

- 1: O1-C2-C3-C4 -30°; C4-C5-O6-H12 42°; hydrogen bond O6-H···O1 1.95 Å, 0.0
- 2: O1-C2-C3-C4 146°; C4-C5-O6-H12 -76°, 13.2